Conformers, calculated (isolated molecules, atoms numbered as in the SMILES, hydrogens last, ±0.004 eV)

C=C/C=C/Cc1ccc(OC)cc1:

conformer: shape | ΔE (eV)
1: C1-C2-C3-C4 180°; C3-C4-C5-C6 0°; C4-C5-C6-C7 89°; C8-C9-O10-C11 0° | 0.000
2: C1-C2-C3-C4 -179°; C3-C4-C5-C6 121°; C4-C5-C6-C7 114°; C8-C9-O10-C11 0° | 0.004
3: C1-C2-C3-C4 -180°; C3-C4-C5-C6 121°; C4-C5-C6-C7 102°; C8-C9-O10-C11 180° | 0.013
4: C1-C2-C3-C4 35°; C3-C4-C5-C6 118°; C4-C5-C6-C7 118°; C8-C9-O10-C11 -1° | 0.129
5: C1-C2-C3-C4 -35°; C3-C4-C5-C6 -1°; C4-C5-C6-C7 89°; C8-C9-O10-C11 179° | 0.133

C=C/C=C\Cc1ccc(OC)cc1:

1: C1-C2-C3-C4 -179°; C3-C4-C5-C6 111°; C4-C5-C6-C7 -57°; C8-C9-O10-C11 179° | 0.000
2: C1-C2-C3-C4 -180°; C3-C4-C5-C6 -116°; C4-C5-C6-C7 -127°; C8-C9-O10-C11 0° | 0.001
3: C1-C2-C3-C4 180°; C3-C4-C5-C6 -112°; C4-C5-C6-C7 -130°; C8-C9-O10-C11 -180° | 0.003
4: C1-C2-C3-C4 179°; C3-C4-C5-C6 -108°; C4-C5-C6-C7 53°; C8-C9-O10-C11 -1° | 0.004

COC(=O)CC(=O)C[C@@H](O)c1ccncc1:

1: C1-O2-C3-O4 0°; O2-C3-C5-C6 -174°; C3-C5-C6-O7 107°; C5-C6-C8-C9 166°; C6-C8-C9-O10 64°; hydrogen bond O10-H···O7 2.06 Å | 0.000
2: C1-O2-C3-O4 -3°; O2-C3-C5-C6 -85°; C3-C5-C6-O7 3°; C5-C6-C8-C9 176°; C6-C8-C9-O10 62°; hydrogen bond O10-H···O7 2.11 Å | 0.043
3: C1-O2-C3-O4 1°; O2-C3-C5-C6 27°; C3-C5-C6-O7 89°; C5-C6-C8-C9 170°; C6-C8-C9-O10 63°; hydrogen bond O10-H···O7 2.08 Å | 0.051
4: C1-O2-C3-O4 0°; O2-C3-C5-C6 -176°; C3-C5-C6-O7 122°; C5-C6-C8-C9 -116°; C6-C8-C9-O10 -64°; hydrogen bond O10-H···O7 1.98 Å | 0.056

O=C(/C=C/[C@@H](O)C(F)(F)F)C1CC1:

1: O1-C2-C3-C4 -2°; C3-C4-C5-O6 1°; C4-C5-O6-H17 -177°; C4-C5-C7-F8 63°; O1-C2-C11-C12 32° | 0.000
2: O1-C2-C3-C4 -1°; C3-C4-C5-O6 8°; C4-C5-O6-H17 61°; C4-C5-C7-F8 53°; O1-C2-C11-C12 30° | 0.016
3: O1-C2-C3-C4 -170°; C3-C4-C5-O6 5°; C4-C5-O6-H17 -176°; C4-C5-C7-F8 -59°; O1-C2-C11-C12 -28° | 0.032
4: O1-C2-C3-C4 0°; C3-C4-C5-O6 135°; C4-C5-O6-H17 179°; C4-C5-C7-F8 -55°; O1-C2-C11-C12 33° | 0.054
5: O1-C2-C3-C4 -2°; C3-C4-C5-O6 1°; C4-C5-O6-H17 -176°; C4-C5-C7-F8 -179°; O1-C2-C11-C12 146° | 0.062